Isomers (calculated, isolated molecules, 298.15 K)

C9H7NO2 (±0.2 kcal/mol):

{"isomer": "N#C/C=C\\[C@H](C=O)c1ccco1", "relative_enthalpy_kcal_per_mol": 0.0}
{"isomer": "N#C/C=C/[C@H](C=O)c1ccco1", "relative_enthalpy_kcal_per_mol": 1.0}

C14H15FO (±0.3 kcal/mol):

{"isomer": "COC/C=C/C=C/C=C/c1ccc(F)cc1", "relative_enthalpy_kcal_per_mol": 0.0}
{"isomer": "COC/C=C/C=C\\C=C\\c1ccc(F)cc1", "relative_enthalpy_kcal_per_mol": 1.2}
{"isomer": "COC/C=C/C=C/C=C\\c1ccc(F)cc1", "relative_enthalpy_kcal_per_mol": 2.3}
{"isomer": "COC/C=C/C=C\\C=C/c1ccc(F)cc1", "relative_enthalpy_kcal_per_mol": 3.9}

C6H16N2O (±0.4 kcal/mol):

{"isomer": "CC(C)(C)CC(N)(N)O", "relative_enthalpy_kcal_per_mol": 0.0}
{"isomer": "CC(C)(C)[C@](N)(O)CN", "relative_enthalpy_kcal_per_mol": 4.0}
{"isomer": "CC[C@](N)(O)CN(C)C", "relative_enthalpy_kcal_per_mol": 17.2}
{"isomer": "COCCC(CN)CN", "relative_enthalpy_kcal_per_mol": 29.7}
{"isomer": "COC[C@H](N)CN(C)C", "relative_enthalpy_kcal_per_mol": 36.8}
{"isomer": "CO[C@H](CN)CN(C)C", "relative_enthalpy_kcal_per_mol": 38.6}
{"isomer": "CN(C)COCN(C)C", "relative_enthalpy_kcal_per_mol": 41.6}
{"isomer": "CN(C)CC[N+](C)(C)[O-]", "relative_enthalpy_kcal_per_mol": 80.7}

C12H17PS (±0.2 kcal/mol):

{"isomer": "CP(C)[C@@H]1C[C@H](Sc2ccccc2)C1", "relative_enthalpy_kcal_per_mol": 0.0}
{"isomer": "CP(C)[C@@H]1C[C@@H](Sc2ccccc2)C1", "relative_enthalpy_kcal_per_mol": 0.6}

C14H16 (±0.2 kcal/mol):

{"isomer": "C(=C(\\c1ccccc1)C1CC1)/C1CC1", "relative_enthalpy_kcal_per_mol": 0.0}
{"isomer": "C(=C(/c1ccccc1)C1CC1)/C1CC1", "relative_enthalpy_kcal_per_mol": 0.0}

C15H16F3NO3S (±0.3 kcal/mol):

{"isomer": "O=S(=O)(N[C@]12CC[C@H]1[C@H]1[C@@H](C2)[C@@H]1OC(F)(F)F)c1ccccc1", "relative_enthalpy_kcal_per_mol": 0.0}
{"isomer": "O=S(=O)(N[C@]12CC[C@H]1[C@H]1[C@@H](C2)[C@H]1OC(F)(F)F)c1ccccc1", "relative_enthalpy_kcal_per_mol": 0.1}
{"isomer": "O=S(=O)(N[C@]12CC[C@H]1[C@@H]1[C@H](C2)[C@H]1OC(F)(F)F)c1ccccc1", "relative_enthalpy_kcal_per_mol": 3.6}

C6H7F3O3 (±0.2 kcal/mol):

{"isomer": "CC(=O)/C=C(\\O)COC(F)(F)F", "relative_enthalpy_kcal_per_mol": 0.0}
{"isomer": "CC(=O)/C=C(/O)COC(F)(F)F", "relative_enthalpy_kcal_per_mol": 7.9}

C5H8O4 (±0.19 kcal/mol):

{"isomer": "COC(=O)C/C=C\\OO", "relative_enthalpy_kcal_per_mol": 0.0}
{"isomer": "COC(=O)C/C=C/OO", "relative_enthalpy_kcal_per_mol": 1.5}